Reaction energies, computed (isolated molecules, 298.15 K, machine-learned potential, ±0.6 kcal/mol)

reaction	heat of reaction (kcal/mol)
O=C(O)c1cscc1S + O[N+](=O)[O-] -> O=C(O)c1c(S)csc1[N+](=O)[O-] + O	-18.3
O=C(O)c1cscc1S + C -> Cc1cscc1S + O=CO	9.9
O=C(O)c1cscc1S + O[N+](=O)[O-] -> O=C(O)c1csc([N+](=O)[O-])c1S + O	-25.0
O=C(O)c1cscc1S -> Sc1ccsc1 + O=C=O	-3.0
O=C(O)c1cscc1S + ClCl -> O=C(O)c1csc(Cl)c1S + Cl	-25.4
O=C(O)c1cscc1S + CN -> CNC(=O)c1cscc1S + O	-6.3
O=C(O)c1cscc1S + ClCl -> O=C(O)c1c(S)csc1Cl + Cl	-21.2
O=C(O)c1cscc1S + CO -> COC(=O)c1cscc1S + O	-5.0
O=Cc1cscc1Br + CN -> CN=Cc1cscc1Br + O	-6.1
O=Cc1cscc1Br + O[N+](=O)[O-] -> O=Cc1c(Br)csc1[N+](=O)[O-] + O	-19.1
O=Cc1cscc1Br + O[N+](=O)[O-] -> O=Cc1csc([N+](=O)[O-])c1Br + O	-21.1
O=Cc1cscc1Br + NO -> ON=Cc1cscc1Br + O	-13.3
O=Cc1cscc1Br + OO -> O=C(O)c1cscc1Br + O	-85.6
O=Cc1cscc1Br + Cl -> O=Cc1cscc1Cl + Br	1.5
O=Cc1cscc1Br + O -> OC(O)c1cscc1Br	-4.6
O=Cc1cscc1Br + ClCl -> O=Cc1c(Br)csc1Cl + Cl	-22.6
O=Cc1cscc1C(=O)O + ClCl -> O=Cc1csc(Cl)c1C(=O)O + Cl	-20.9
O=Cc1cscc1C(=O)O -> O=Cc1ccsc1 + O=C=O	-5.8
O=Cc1cscc1C(=O)O + NO -> O=C(O)c1cscc1C=NO + O	-12.7
O=Cc1cscc1C(=O)O + CN -> CN=Cc1cscc1C(=O)O + O	-8.2
O=Cc1cscc1C(=O)O + C#N -> N#CC(O)c1cscc1C(=O)O	-13.0
O=Cc1cscc1C(=O)O + [H][H] -> O=C(O)c1cscc1CO	-18.1
O=Cc1cscc1C(=O)O + CO -> COC(=O)c1cscc1C=O + O	-4.5
O=Cc1cscc1C(=O)O + ClCl -> O=Cc1c(C(=O)O)csc1Cl + Cl	-23.7
O=Cc1cscc1CO -> O=Cc1cscc1C=O + [H][H]	19.0
O=Cc1cscc1CO + C -> CO + Cc1cscc1C=O	6.8
O=Cc1cscc1CO + O[N+](=O)[O-] -> O=Cc1c(CO)csc1[N+](=O)[O-] + O	-21.4
O=Cc1cscc1CO + CO -> COC(O)c1cscc1CO	-7.9
O=Cc1cscc1CO + ClCl -> O=Cc1cscc1C(O)Cl + Cl	-32.8
O=Cc1cscc1CO + C#N -> N#CC(O)c1cscc1CO	-9.9
O=Cc1cscc1CO + C -> C=O + Cc1cscc1CO	14.3
O=Cc1cscc1CO + ClCl -> O=Cc1c(CO)csc1Cl + Cl	-24.3
O=Cc1cscc1Cl + OO -> O=C(O)c1cscc1Cl + O	-85.6
O=Cc1cscc1Cl + [H][H] -> OCc1cscc1Cl	-16.2
O=Cc1cscc1Cl + O[N+](=O)[O-] -> O=Cc1c(Cl)csc1[N+](=O)[O-] + O	-19.1
O=Cc1cscc1Cl + CO -> COC(O)c1cscc1Cl	-9.5
O=Cc1cscc1Cl + O -> OC(O)c1cscc1Cl	-4.6
O=Cc1cscc1Cl + ClCl -> O=Cc1c(Cl)csc1Cl + Cl	-22.6
O=Cc1cscc1Cl + C#N -> N#CC(O)c1cscc1Cl	-9.7
O=Cc1cscc1Cl + O[N+](=O)[O-] -> O=Cc1csc([N+](=O)[O-])c1Cl + O	-21.1
O=Cc1cscc1F + OO -> O=C(O)c1cscc1F + O	-86.3
O=Cc1cscc1F + C -> C=O + Cc1cscc1F	9.8
O=Cc1cscc1F + ClCl -> O=Cc1csc(Cl)c1F + Cl	-23.1
O=Cc1cscc1F + O -> OC(O)c1cscc1F	-4.5
O=Cc1cscc1F + CO -> COC(O)c1cscc1F	-9.3
O=Cc1cscc1F + [H][H] -> OCc1cscc1F	-15.5
O=Cc1cscc1F + O[N+](=O)[O-] -> O=Cc1c(F)csc1[N+](=O)[O-] + O	-19.7
O=Cc1cscc1F + O[N+](=O)[O-] -> O=Cc1csc([N+](=O)[O-])c1F + O	-20.9